Enthalpies of homolysis, computed (gas phase, 298.15 K, machine-learned potential, ±0.02 eV):

COc1ccnc(C)n1:

| bond | radicals formed | enthalpy of homolysis (eV) |
| --- | --- | --- |
| C-O | [CH3] + Cc1nccc([O])n1 | 3.459 |
| C-O | C[O] + Cc1n[c]ccn1 | 4.571 |
| C-C | COc1ccn[c]n1 + [CH3] | 4.438 |
| C-H | [CH2]Oc1ccnc(C)n1 + [H] | 4.290 |
| C-H | COc1[c]cnc(C)n1 + [H] | 5.033 |
| C-H | COc1c[c]nc(C)n1 + [H] | 4.662 |
| C-H | [CH2]c1nccc(OC)n1 + [H] | 4.010 |

CC(F)c1cccs1:

| bond | radicals formed | enthalpy of homolysis (eV) |
| --- | --- | --- |
| C-C | [CH3] + F[CH]c1cccs1 | 3.424 |
| C-F | C[CH]c1cccs1 + [F] | 4.271 |
| C-C | C[CH]F + [c]1cccs1 | 4.663 |
| C-H | [CH2]C(F)c1cccs1 + [H] | 4.497 |
| C-H | C[C](F)c1cccs1 + [H] | 3.675 |
| C-H | CC(F)c1[c]ccs1 + [H] | 5.015 |
| C-H | CC(F)c1c[c]cs1 + [H] | 5.016 |
| C-H | CC(F)c1cc[c]s1 + [H] | 5.098 |